**Geometry and vibrations (calculated, gas phase, Å, at the energy minimum)**

CO[C@@H]1COCO[C@@H]1C(C)C, C8H16O3

Harmonic vibrations (cm^-1): 40, 75, 111, 148, 169, 212, 228, 244, 255, 312, 336, 364, 386, 433, 457, 475, 592, 659, 789, 853, 868, 907, 934, 960, 972, 1000, 1017, 1051, 1097, 1115, 1134, 1155, 1181, 1185, 1196, 1213, 1230, 1238, 1286, 1299, 1338, 1343, 1357, 1370, 1394, 1401, 1405, 1416, 1422, 1443, 1480, 1491, 1495, 1501, 1509, 1511, 1518, 1520, 1524, 2937, 2942, 2974, 2988, 2996, 3026, 3028, 3061, 3072, 3097, 3106, 3118, 3122, 3137, 3141, 3151
Zero-point energy: 631 kJ/mol
Entropy at 298.15 K (vibrations below 60 cm^-1 counted as 60): 441.8 J/(mol K)
Rotational constants (GHz): 1.403, 0.996, 0.667

27
CO[C@@H]1COCO[C@@H]1C(C)C C8H16O3
C 0.097 -2.172 2.050
O -0.293 -1.002 1.370
C 0.707 -0.483 0.525
C 1.859 0.168 1.283
O 1.447 1.354 1.933
C 0.901 2.244 1.003
O -0.237 1.734 0.376
C 0.066 0.567 -0.380
C -1.210 0.112 -1.068
C -0.981 -1.181 -1.842
C -1.727 1.208 -1.991
H 0.896 -1.986 2.771
H -0.776 -2.531 2.586
H 0.430 -2.943 1.347
H 1.124 -1.286 -0.100
H 2.261 -0.488 2.050
H 2.661 0.392 0.566
H 1.661 2.485 0.242
H 0.600 3.134 1.546
H 0.813 0.830 -1.148
H -1.943 -0.073 -0.282
H -1.883 -1.455 -2.388
H -0.728 -2.010 -1.183
H -0.178 -1.062 -2.573
H -1.000 1.419 -2.778
H -2.655 0.896 -2.471
H -1.913 2.128 -1.443

CO[C@@H]1COCO[C@H]1C(C)C, C8H16O3

Harmonic vibrations (cm^-1): 45, 54, 105, 146, 164, 200, 214, 233, 249, 288, 321, 386, 408, 439, 446, 488, 532, 601, 692, 833, 920, 933, 954, 977, 980, 1021, 1035, 1073, 1106, 1128, 1137, 1147, 1167, 1184, 1206, 1219, 1223, 1236, 1261, 1321, 1327, 1345, 1351, 1367, 1382, 1408, 1408, 1423, 1430, 1440, 1483, 1496, 1501, 1504, 1506, 1512, 1517, 1520, 1522, 2957, 2964, 2995, 3006, 3029, 3035, 3041, 3056, 3067, 3108, 3112, 3119, 3121, 3125, 3143, 3152
Zero-point energy: 631 kJ/mol
Entropy at 298.15 K (vibrations below 60 cm^-1 counted as 60): 447.4 J/(mol K)
Rotational constants (GHz): 1.260, 1.014, 0.653

27
CO[C@@H]1COCO[C@H]1C(C)C C8H16O3
C -2.555 1.667 0.647
O -1.241 1.221 0.908
C -0.963 -0.042 0.343
C -1.527 -1.171 1.202
O -1.112 -2.425 0.689
C 0.285 -2.487 0.646
O 0.838 -1.517 -0.195
C 0.550 -0.201 0.272
C 1.259 0.807 -0.620
C 2.769 0.632 -0.509
C 0.813 0.718 -2.075
H -3.307 1.015 1.097
H -2.647 2.658 1.080
H -2.739 1.725 -0.430
H -1.382 -0.117 -0.666
H -2.614 -1.178 1.208
H -1.167 -1.038 2.230
H 0.550 -3.457 0.239
H 0.686 -2.360 1.663
H 0.939 -0.097 1.297
H 0.988 1.789 -0.227
H 3.070 -0.340 -0.897
H 3.285 1.403 -1.081
H 3.101 0.701 0.527
H -0.248 0.936 -2.193
H 1.003 -0.278 -2.473
H 1.365 1.437 -2.679